## Conformers of CC[C@@H]1OCNC[C@H]1C#C[C@@H]1CC[C@H]2SCC[C@H]2NC1, calculated (gas phase, atoms numbered as in the SMILES, hydrogens last, machine-learned potential, ±0.1 kcal/mol)

conformer  shape                                                        ΔE (kcal/mol)
1          C1-C2-C3-O4 -63°; C2 on C3 equatorial; C9 on C8 equatorial   0.00
2          C1-C2-C3-O4 64°; C2 on C3 equatorial; C9 on C8 equatorial    0.51
3          C1-C2-C3-O4 -169°; C2 on C3 equatorial; C9 on C8 equatorial  1.78
4          C1-C2-C3-O4 -62°                                             6.20
5          C1-C2-C3-O4 -62°                                             6.60